Computed geometry (isolated molecules, Å, at the energy minimum)

21
C6H11FO3
O -0.9172 1.1286 2.0389
H -0.7955 0.9779 -2.5112
H 0.0507 -3.1071 0.1846
H -1.9429 0.3832 0.5818
H 1.2961 1.1707 -0.3553
H 1.9780 0.1701 1.9827
C -0.3685 -2.3635 -0.4856
H 1.2538 1.0856 3.3356
C 1.4518 1.0817 2.2689
H -0.0505 -2.5872 -1.5051
F 0.8694 -0.1546 -2.5614
O 0.1387 -1.1095 -0.0558
H 2.0905 1.9222 1.9958
H -1.0465 -0.7802 -2.5372
H -0.2032 2.1249 -0.3553
C 0.1719 1.1426 1.4956
C -0.4326 0.0234 -2.1355
C 0.2634 1.1999 -0.0160
C -0.4935 0.0176 -0.6160
H -1.4554 -2.3877 -0.4208
O -1.8584 0.0615 -0.3288
SMILES: CO[C@](O)(CF)CC(C)=O

25
C9H12FNO2
C 1.6830 -1.3558 -1.7213
H 0.3290 0.0926 -3.5787
N -1.8256 1.4962 2.9964
C 0.0813 0.7936 -2.7804
H -0.5013 -1.9413 -0.1252
C 0.1828 -1.2057 0.2936
H 0.9805 -1.7325 0.8170
F 0.9043 -2.3385 -2.2989
H 2.1741 -0.7898 -2.5103
O 1.7124 0.5473 -0.4374
C 0.1156 0.2290 2.3631
C -0.5653 1.1102 3.1975
C -0.5317 -0.2918 1.2451
C 0.8126 -0.4400 -0.8729
C -1.8488 0.1089 1.0301
C -2.4429 0.9890 1.9238
H -0.0746 1.5218 4.0703
O -0.2610 0.1073 -1.5855
H 2.4351 -1.8288 -1.0933
H -0.7997 1.3587 -3.0680
H -2.3974 -0.2542 0.1733
H 0.9124 1.4789 -2.6168
H 1.1347 -0.0547 2.5919
H 1.2567 1.0918 0.2136
H -3.4662 1.3079 1.7729
SMILES: CO[C@](O)(CF)Cc1ccncc1

17
C4H9FO3
H 1.9567 -0.2070 1.9857
O 0.3338 -0.6559 0.8811
H -1.4569 -1.8024 0.3508
H -2.1999 1.1642 -0.3201
C 0.8802 -0.5827 -1.9078
C -1.4387 0.9559 0.4264
H -0.8514 1.8491 0.6263
O -1.3289 -1.2791 -0.4448
F -2.0539 0.5573 1.5970
H 0.2788 -1.3877 -2.3222
H 1.6485 -0.9997 -1.2585
H 1.3418 -0.0129 -2.7069
H 1.6066 0.9757 0.7086
H 0.6147 0.9323 2.1921
C 1.1675 0.3304 1.4700
C -0.5619 -0.1803 -0.0820
O 0.0631 0.3428 -1.1958
SMILES: COC(O)(CF)OC

24
C6H13NO4
H 2.8797 -0.3540 0.0314
H -0.1435 -1.2851 -1.5100
O -1.6807 -1.7720 0.4672
H -2.0391 -0.6900 2.7308
O -1.2444 1.5708 -0.6923
H 0.7855 0.2079 -2.9248
H 2.2565 -0.6139 -2.3592
C -1.8559 0.4899 -0.2503
H 0.8465 -1.6977 -0.1056
H 2.6601 1.4036 -0.0882
C 0.2571 -0.9025 -0.5727
O -3.0550 0.3477 -0.2453
H -2.6055 -1.5063 0.3540
N 1.0640 0.2935 -0.8498
C 1.6018 0.2525 -2.2069
C -0.9354 -0.6113 0.3315
O -0.4080 -0.1679 1.5576
C -1.3841 0.1584 2.5392
H 2.1774 1.1571 -2.3912
H -0.2631 1.3537 -0.7232
H -1.9809 1.0205 2.2350
C 2.1519 0.4625 0.1130
H 1.7479 0.4800 1.1187
H -0.8325 0.4026 3.4411
SMILES: CO[C@](O)(CN(C)C)C(=O)O

19
C4H10N2O3
O 0.8247 1.8033 0.0436
C 0.1875 0.5827 -0.1085
H 1.7066 1.5902 0.3897
N -1.3477 -0.6227 -1.6071
H 0.2719 0.5434 -2.2383
C -0.4322 0.4253 2.1825
C 1.2621 -0.5188 0.0731
H -1.0379 1.5060 -1.5460
H -1.3336 0.3415 2.7808
H 0.0752 1.3602 2.4153
H -1.7435 -0.6565 -2.5362
H -2.1154 -0.5509 -0.9520
O -0.8514 0.4011 0.8267
H 1.5569 -2.4989 -0.1880
H 0.0058 -1.8738 -0.7499
H 0.2302 -0.4136 2.4076
N 0.8783 -1.7615 -0.2465
C -0.4972 0.5599 -1.4675
O 2.3596 -0.2169 0.5208
SMILES: CO[C@](O)(CN)C(N)=O

25
C7H15NO2
H 0.1156 1.7869 -1.4383
H 0.8926 -2.4842 2.3467
H -0.7780 -1.1026 -1.0252
H 2.0724 -0.0094 -0.8797
H -1.2180 0.9915 -2.3109
H -1.6916 1.5993 0.2541
H -2.3205 1.8853 2.4772
H 1.8261 -1.2005 1.5492
C -0.0882 -0.2844 -0.8108
H -2.3721 0.0338 0.7383
H 0.4700 1.4343 1.7769
O -0.2421 -1.0454 1.5077
H 1.6196 -1.6111 -1.5060
C 0.8605 0.1623 -2.6932
C 1.3100 -0.5727 -1.4136
H 0.9907 -2.4369 0.5785
C -0.2402 0.8458 -1.8558
C 0.9377 -1.8280 1.4822
C -0.2326 0.0892 0.6526
C -1.5752 0.7559 0.9326
N -1.5457 1.2634 2.3017
O 0.8020 0.9659 0.9960
H 1.5842 0.8002 -3.1944
H -1.6105 0.4915 2.9516
H 0.4330 -0.5300 -3.4173
SMILES: CO[C@](O)(CN)C1CCC1